**Conformers, calculated (gas phase, atoms numbered as in the SMILES, hydrogens last, ±0.004 eV)**

**O=C(CC(=O)c1cccs1)B(O)O**

conformer: shape | energy above the lowest (eV)
- 1: O1-C2-C3-C4 118°; C2-C3-C4-O5 74°; C3-C4-C6-C7 3°; O1-C2-B11-O12 -172°; C2-B11-O12-H19 11°; hydrogen bond O12-H···O5 1.88 Å; hydrogen bond O13-H···O1 2.30 Å | 0.000
- 2: O1-C2-C3-C4 -102°; C2-C3-C4-O5 -77°; C3-C4-C6-C7 -7°; O1-C2-B11-O12 152°; C2-B11-O12-H19 -5°; hydrogen bond O12-H···O5 1.84 Å | 0.064
- 3: O1-C2-C3-C4 117°; C2-C3-C4-O5 -6°; C3-C4-C6-C7 179°; O1-C2-B11-O12 167°; C2-B11-O12-H19 -179° | 0.089
- 4: O1-C2-C3-C4 102°; C2-C3-C4-O5 70°; C3-C4-C6-C7 180°; O1-C2-B11-O12 31°; C2-B11-O12-H19 -179°; hydrogen bond O13-H···O5 1.80 Å | 0.107

**O=C(CC(=O)c1cccs1)c1ccco1**

- 1: O1-C2-C3-C4 -110°; C2-C3-C4-O5 -109°; C3-C4-C6-C7 -2°; O1-C2-C11-C12 178° | 0.000
- 2: O1-C2-C3-C4 104°; C2-C3-C4-O5 111°; C3-C4-C6-C7 -1°; O1-C2-C11-C12 -4° | 0.035
- 3: O1-C2-C3-C4 116°; C2-C3-C4-O5 123°; C3-C4-C6-C7 -5°; O1-C2-C11-C12 -4° | 0.036
- 4: O1-C2-C3-C4 108°; C2-C3-C4-O5 -4°; C3-C4-C6-C7 1°; O1-C2-C11-C12 -4° | 0.060

**O=C(CC(=O)c1cccs1)c1cccs1**

- 1: O1-C2-C3-C4 110°; C2-C3-C4-O5 110°; C3-C4-C6-C7 0°; O1-C2-C11-C12 -179° | 0.000
- 2: O1-C2-C3-C4 -112°; C2-C3-C4-O5 -112°; C3-C4-C6-C7 1°; O1-C2-C11-C12 179° | 0.001
- 3: O1-C2-C3-C4 106°; C2-C3-C4-O5 110°; C3-C4-C6-C7 1°; O1-C2-C11-C12 -1° | 0.086
- 4: O1-C2-C3-C4 104°; C2-C3-C4-O5 2°; C3-C4-C6-C7 -1°; O1-C2-C11-C12 -179° | 0.132

**O=C(CC(=O)c1cccs1)c1ccncc1**

- 1: O1-C2-C3-C4 105°; C2-C3-C4-O5 108°; C3-C4-C6-C7 1°; O1-C2-C11-C12 -175° | 0.000
- 2: O1-C2-C3-C4 -108°; C2-C3-C4-O5 -111°; C3-C4-C6-C7 0°; O1-C2-C11-C12 0° | 0.000
- 3: O1-C2-C3-C4 101°; C2-C3-C4-O5 100°; C3-C4-C6-C7 176°; O1-C2-C11-C12 5° | 0.081

**O=C(CC(=O)c1ccncc1)Cc1ccccc1**

- 1: O1-C2-C3-C4 122°; C2-C3-C4-O5 112°; C3-C4-C6-C7 -8°; O1-C2-C12-C13 -94°; C2-C12-C13-C14 -121° | 0.000
- 2: O1-C2-C3-C4 135°; C2-C3-C4-O5 101°; C3-C4-C6-C7 10°; O1-C2-C12-C13 -90°; C2-C12-C13-C14 62° | 0.014
- 3: O1-C2-C3-C4 108°; C2-C3-C4-O5 92°; C3-C4-C6-C7 -168°; O1-C2-C12-C13 112°; C2-C12-C13-C14 -77° | 0.049

**O=C(CC(=O)c1ccncc1)Oc1ccccc1**

- 1: O1-C2-C3-C4 139°; C2-C3-C4-O5 125°; C3-C4-C6-C7 -11°; O1-C2-O12-C13 -5°; C2-O12-C13-C14 -103° | 0.000
- 2: O1-C2-C3-C4 137°; C2-C3-C4-O5 128°; C3-C4-C6-C7 -12°; O1-C2-O12-C13 -6°; C2-O12-C13-C14 -113° | 0.001
- 3: O1-C2-C3-C4 135°; C2-C3-C4-O5 126°; C3-C4-C6-C7 -14°; O1-C2-O12-C13 -4°; C2-O12-C13-C14 -83° | 0.001
- 4: O1-C2-C3-C4 -96°; C2-C3-C4-O5 1°; C3-C4-C6-C7 179°; O1-C2-O12-C13 8°; C2-O12-C13-C14 -118° | 0.016